Bonds broken and formed, computed (isolated molecules, 298.15 K, bond dissociation enthalpies in kcal/mol, machine-learned potential, ±0.6 kcal/mol)

COCCC(C)S(C)(=O)=O + F -> CF + CC(CCO)S(C)(=O)=O: ΔH 3.4 kcal/mol
  broken: C-O in COCCC(C)S(C)(=O)=O 84.6, F-H in F 136.3
  formed: C-F in CF 110.3, O-H in CC(CCO)S(C)(=O)=O 107.2

COC(=O)C(N)C(=O)NCc1ccccc1 + CCl -> CCNC(=O)C(N)C(=O)OC + Clc1ccccc1: ΔH -0.7 kcal/mol
  broken: C-C in COC(=O)C(N)C(=O)NCc1ccccc1 96.0, C-Cl in CCl 83.6
  formed: C-C in CCNC(=O)C(N)C(=O)OC 83.4, C-Cl in Clc1ccccc1 96.9